## Conformers of NN(COCc1cc(F)ns1)C(=O)[C@H]1OCN[C@@H]2CCCO[C@@H]21 (calculated, isolated molecules, atoms numbered as in the SMILES, hydrogens last, machine-learned potential, ±0.1 kcal/mol)

conformer	shape	energy above the lowest (kcal/mol)
1	H24-N1-N2-C3 -73°; N1-N2-C3-O4 -67°; N2-C3-O4-C5 -68°; C3-O4-C5-C6 88°; O4-C5-C6-C7 -130°	0.00
2	H24-N1-N2-C3 -135°; N1-N2-C3-O4 -88°; N2-C3-O4-C5 67°; C3-O4-C5-C6 -95°; O4-C5-C6-C7 168°	3.66
3	H24-N1-N2-C3 -77°; N1-N2-C3-O4 -66°; N2-C3-O4-C5 -74°; C3-O4-C5-C6 177°; O4-C5-C6-C7 -56°	4.11
4	H24-N1-N2-C3 -144°; N1-N2-C3-O4 91°; N2-C3-O4-C5 -65°; C3-O4-C5-C6 111°; O4-C5-C6-C7 80°	6.04
5	H24-N1-N2-C3 -118°; N1-N2-C3-O4 -87°; N2-C3-O4-C5 72°; C3-O4-C5-C6 65°; O4-C5-C6-C7 -106°	6.41